**Tautomeric equilibria, calculated (isolated molecules, 298.15 K, ±0.02 eV)**

tautomer A          tautomer B          ΔH (A to B) (eV)  ΔG (A to B) (eV)  B at equilibrium (%)
C=CC1CC(OC)=C(O)O1  C=CC1CC(OC)C(=O)O1  -1.197            -1.180            >99